Computed enthalpies of homolysis (gas phase, 298.15 K, machine-learned potential, ±0.5 kcal/mol):

O=C(Nc1cc2ncccc2cn1)c1cccs1

bond  radicals formed                                     enthalpy of homolysis (kcal/mol)
C-N   O=[C]c1cccs1 + [NH]c1cc2ncccc2cn1                   84.3
N-H   O=C([N]c1cc2ncccc2cn1)c1cccs1 + hydrogen atom, [H]  103.2
C-H   O=C(Nc1cc2n[c]ccc2cn1)c1cccs1 + hydrogen atom, [H]  106.0
C-C   O=[C]Nc1cc2ncccc2cn1 + [c]1cccs1                    106.7
C-H   O=C(Nc1cc2ncccc2[c]n1)c1cccs1 + hydrogen atom, [H]  106.8
C-N   [NH]C(=O)c1cccs1 + [c]1cc2ncccc2cn1                 110.8
C-H   O=C(Nc1cc2ncc[c]c2cn1)c1cccs1 + hydrogen atom, [H]  112.5
C-H   O=C(Nc1cc2nc[c]cc2cn1)c1cccs1 + hydrogen atom, [H]  113.7
C-H   O=C(Nc1cc2ncccc2cn1)c1[c]ccs1 + hydrogen atom, [H]  114.4
C-H   O=C(Nc1cc2ncccc2cn1)c1c[c]cs1 + hydrogen atom, [H]  115.6
C-H   O=C(Nc1[c]c2ncccc2cn1)c1cccs1 + hydrogen atom, [H]  116.6
C-H   O=C(Nc1cc2ncccc2cn1)c1cc[c]s1 + hydrogen atom, [H]  117.6

CC(=S)OCCF

bond  radicals formed                      enthalpy of homolysis (kcal/mol)
C-O   CC([O])=S + [CH2]CF                  64.1
C-C   [CH2]OC(C)=S + [CH2]F                90.6
C-C   methyl radical, [CH3] + FCCO[C]=S    90.9
C-H   [CH2]C(=S)OCCF + hydrogen atom, [H]  91.6
C-O   C[C]=S + [O]CCF                      95.7
C-H   CC(=S)O[CH]CF + hydrogen atom, [H]   98.0
C-H   CC(=S)OC[CH]F + hydrogen atom, [H]   99.5
C-F   [CH2]COC(C)=S + fluorine atom, [F]   112.2

NC(=O)c1cccc(C(=O)OCCl)c1

bond  radicals formed                                    enthalpy of homolysis (kcal/mol)
C-Cl  [CH2]OC(=O)c1cccc(C(N)=O)c1 + chlorine atom, [Cl]  82.3
C-O   NC(=O)c1cccc(C([O])=O)c1 + [CH2]Cl                 86.5
C-O   NC(=O)c1cccc([C]=O)c1 + [O]CCl                     97.0
C-H   NC(=O)c1cccc(C(=O)O[CH]Cl)c1 + hydrogen atom, [H]  98.3
C-N   amino radical, [NH2] + O=[C]c1cccc(C(=O)OCCl)c1    98.9
C-C   N[C]=O + O=C(OCCl)c1c[c]ccc1                       100.8
C-C   NC(=O)c1c[c]ccc1 + O=[C]OCCl                       108.7
N-H   [NH]C(=O)c1cccc(C(=O)OCCl)c1 + hydrogen atom, [H]  111.1
C-H   NC(=O)c1[c]ccc(C(=O)OCCl)c1 + hydrogen atom, [H]   111.6
C-H   NC(=O)c1[c]c(C(=O)OCCl)ccc1 + hydrogen atom, [H]   112.8
C-H   NC(=O)c1c[c]cc(C(=O)OCCl)c1 + hydrogen atom, [H]   113.3
C-H   NC(=O)c1cc[c]c(C(=O)OCCl)c1 + hydrogen atom, [H]   114.1

C=CNC(C=C)N(C)C

bond  radicals formed                           enthalpy of homolysis (kcal/mol)
C-N   C=C[NH] + C=C[CH]N(C)C                    53.0
C-N   C=C[CH]NC=C + C[N]C                       59.2
C-H   C=CN[C](C=C)N(C)C + hydrogen atom, [H]    75.5
C-N   C=CNC(C=C)[N]C + methyl radical, [CH3]    79.4
N-H   C=C[N]C(C=C)N(C)C + hydrogen atom, [H]    85.5
C-C   C=CN[CH]N(C)C + vinyl radical, [CH]=C     90.9
C-H   [CH2]N(C)C(C=C)NC=C + hydrogen atom, [H]  92.1
C-N   vinyl radical, [CH]=C + C=CC([NH])N(C)C   100.4
C-H   C=[C]NC(C=C)N(C)C + hydrogen atom, [H]    106.3
C-H   C=[C]C(NC=C)N(C)C + hydrogen atom, [H]    109.0
C-H   [CH]=CC(NC=C)N(C)C + hydrogen atom, [H]   111.4
C-H   [CH]=CNC(C=C)N(C)C + hydrogen atom, [H]   112.9

O=C(O)C(Cl)Cl

bond  radicals formed                        enthalpy of homolysis (kcal/mol)
C-Cl  O=C(O)[CH]Cl + chlorine atom, [Cl]     69.3
C-C   O=[C]O + Cl[CH]Cl                      81.4
C-H   O=C(O)[C](Cl)Cl + hydrogen atom, [H]   87.8
C-O   O=[C]C(Cl)Cl + hydroxyl radical, [OH]  108.5
O-H   [O]C(=O)C(Cl)Cl + hydrogen atom, [H]   110.9

CN(C)C1CC(C(=O)O)CO1

bond  radicals formed                                enthalpy of homolysis (kcal/mol)
C-N   C[N]C + O=C(O)C1C[CH]OC1                       82.2
C-N   methyl radical, [CH3] + C[N]C1CC(C(=O)O)CO1    82.2
C-C   CN(C)C1C[CH]CO1 + O=[C]O                       92.3
C-H   CN(C)C1C[C](C(=O)O)CO1 + hydrogen atom, [H]    93.0
C-H   CN(C)C1CC(C(=O)O)[CH]O1 + hydrogen atom, [H]   95.1
C-H   CN(C)[C]1CC(C(=O)O)CO1 + hydrogen atom, [H]    95.1
C-H   [CH2]N(C)C1CC(C(=O)O)CO1 + hydrogen atom, [H]  96.0
C-H   CN(C)C1[CH]C(C(=O)O)CO1 + hydrogen atom, [H]   100.3
O-H   CN(C)C1CC(C([O])=O)CO1 + hydrogen atom, [H]    107.7
C-O   CN(C)C1CC([C]=O)CO1 + hydroxyl radical, [OH]   112.1

O=C(NCF)c1ccccc1

bond  radicals formed                           enthalpy of homolysis (kcal/mol)
C-N   O=[C]c1ccccc1 + [NH]CF                    94.8
C-H   O=C(N[CH]F)c1ccccc1 + hydrogen atom, [H]  98.5
C-N   [NH]C(=O)c1ccccc1 + [CH2]F                99.1
C-C   O=[C]NCF + phenyl radical, [c]1ccccc1     101.4
N-H   O=C([N]CF)c1ccccc1 + hydrogen atom, [H]   107.8
C-F   [CH2]NC(=O)c1ccccc1 + fluorine atom, [F]  108.6
C-H   O=C(NCF)c1[c]cccc1 + hydrogen atom, [H]   110.6
C-H   O=C(NCF)c1c[c]ccc1 + hydrogen atom, [H]   113.0
C-H   O=C(NCF)c1cc[c]cc1 + hydrogen atom, [H]   113.0